Conformers, calculated (isolated molecules, atoms numbered as in the SMILES, hydrogens last, machine-learned potential, ±0.4 kJ/mol)

O=[N+]([O-])[C@H]1CSC[C@@H]2CCC[C@H]21:

| conformer | shape | energy above the lowest (kJ/mol) |
| --- | --- | --- |
| 1 | O1-N2-C4-C5 61°; N2 on C4 axial; C9 on C8 equatorial; C11 on C12 equatorial | 0.0 |
| 2 | O1-N2-C4-C5 -49° | 10.9 |

O=[N+]([O-])[C@H]1CSC[C@@H]2CCC[C@@H]21:

| conformer | shape | energy above the lowest (kJ/mol) |
| --- | --- | --- |
| 1 | O1-N2-C4-C5 -58°; N2 on C4 equatorial; C9 on C8 axial; C11 on C12 equatorial | 0.0 |
| 2 | O1-N2-C4-C5 54°; N2 on C4 axial; C9 on C8 equatorial; C11 on C12 axial | 6.9 |
| 3 | O1-N2-C4-C5 -56° | 11.5 |
| 4 | O1-N2-C4-C5 -52° | 14.3 |